**Computed geometry and vibrations of C[C@H](O[C@]1(C(C)(C)F)CCCNC1)/C(C=O)=N/c1nc[nH]c1N, C15H24FN5O2 (gas phase, Å, at the energy minimum)**

Frequencies (harmonic, cm-1): 24, 26, 37, 64, 81, 89, 114, 117, 143, 158, 184, 192, 212, 214, 236, 249, 252, 259, 267, 271, 274, 297, 308, 324, 339, 361, 382, 408, 412, 441, 454, 476, 488, 504, 513, 536, 574, 592, 605, 653, 661, 685, 724, 731, 760, 802, 806, 829, 830, 849, 868, 895, 903, 938, 940, 954, 970, 976, 1001, 1014, 1018, 1038, 1069, 1080, 1088, 1100, 1108, 1123, 1140, 1161, 1174, 1178, 1193, 1209, 1224, 1234, 1242, 1287, 1288, 1293, 1320, 1333, 1336, 1356, 1381, 1387, 1390, 1397, 1398, 1405, 1406, 1410, 1416, 1434, 1480, 1486, 1488, 1489, 1492, 1493, 1498, 1501, 1507, 1508, 1520, 1524, 1548, 1622, 1659, 1672, 1718, 2938, 2998, 3041, 3046, 3047, 3055, 3058, 3075, 3079, 3096, 3099, 3109, 3112, 3121, 3132, 3136, 3138, 3148, 3152, 3262, 3509, 3523, 3601, 3674
Zero-point energy: 10.801 eV
Entropy at 298.15 K (vibrations below 60 cm^-1 counted as 60): 652.5 J/(mol K)
Rotational constants (GHz): 0.474, 0.169, 0.165

47
C[C@H](O[C@]1(C(C)(C)F)CCCNC1)/C(C=O)=N/c1nc[nH]c1N C15H24FN5O2
H 2.80 1.34 -1.64
H 0.71 -2.70 -0.53
C 3.60 -0.26 1.31
C -0.70 2.40 1.00
H -1.82 0.05 -3.29
H 1.23 1.32 -2.46
C 1.11 1.16 -0.33
H 1.65 1.52 0.54
C 2.72 -1.45 0.97
H -2.98 0.63 -4.31
C -4.46 2.29 -1.02
N -2.80 0.26 -3.39
C -1.10 -1.99 0.39
H -1.42 -2.09 2.52
H 0.59 -3.08 1.19
N -3.29 2.34 -0.46
H -1.07 0.31 2.77
C -3.18 1.11 -2.36
N -0.76 -0.15 1.93
H 3.16 -1.66 -1.11
H -1.77 2.55 1.18
H 4.35 -2.40 -0.03
C 0.66 -0.43 2.04
C 0.39 -2.31 0.44
H -1.67 -2.90 0.20
N -1.11 1.34 -1.20
O 1.15 -0.26 -0.41
H 1.16 0.52 2.26
H 0.89 -1.12 2.86
H 4.61 -0.62 1.50
O 0.15 2.84 1.75
H -5.36 2.76 -0.65
C 3.29 -2.23 -0.19
H 3.64 0.43 0.47
H -5.25 1.30 -2.74
H 1.76 2.77 -1.60
H 3.25 0.27 2.19
C -1.55 -1.36 1.70
C -2.45 1.61 -1.30
C 1.77 1.68 -1.59
H -2.60 -1.08 1.65
C -0.33 1.63 -0.23
H 2.80 -3.19 -0.30
H -1.30 -1.29 -0.42
N -4.46 1.55 -2.17
F 2.77 -2.31 2.09
C 1.22 -1.07 0.77